Tautomeric equilibria, calculated (gas phase, 298.15 K, ±0.02 eV)

| tautomer A | tautomer B | ΔH (A to B) (eV) | ΔG (A to B) (eV) | B at equilibrium (%) |
| --- | --- | --- | --- | --- |
| COCOC(=O)CSC | COCOC(O)=CSC | 0.915 | 0.918 | <1 |
| COCOC(=O)Cc1ccccc1 | COCOC(O)=Cc1ccccc1 | 0.925 | 0.935 | <1 |
| COOCC(=O)OCC(C)C | COOC=C(O)OCC(C)C | 1.028 | 1.014 | <1 |
| COOCC(=O)OCC(N)=O | COOC=C(O)OC=C(N)O | 2.112 | 2.091 | <1 |
| COOCC(=O)OCC(N)=O | COOC=C(O)OCC(=N)O | 1.559 | 1.540 | <1 |
| COOCC(=O)OCC(N)=O | COOCC(=O)OCC(=N)O | 0.553 | 0.557 | <1 |